## Computed isomers (isolated molecules, 298.15 K)

### C8H18N2O2S (±2 kJ/mol)

| isomer | relative enthalpy (kJ/mol) |
| --- | --- |
| CC(C)[C@@H]1CC[C@@H](S(N)(=O)=O)NC1 | 0.0 |
| CC(C)N1CCN(S(C)(=O)=O)CC1 | 61.2 |
| CN(C)N1CCC(S(C)(=O)=O)CC1 | 162.6 |

### C10H12O (±0.9 kJ/mol)

| isomer | relative enthalpy (kJ/mol) |
| --- | --- |
| CC#C/C(=C\[C@@H]1CO1)C1CC1 | 0.0 |
| CC#C/C(=C/[C@@H]1CO1)C1CC1 | 1.0 |